**Computed electron affinities of radicals (gas phase, 298.15 K, from a machine-learned potential, ±2 kJ/mol)**

radical: anion, electron affinity (kJ/mol)
CCCC([NH])CC: CCCC([NH-])CC, 91.8
CCCC(N)[CH]C(=O)O: CCCC(N)[CH-]C(=O)O, 188.2
CCCC(N)CC([O])=O: CCCC(N)CC(=O)[O-], 344.5
CCCC([NH])CC(C)C: CCCC([NH-])CC(C)C, 99.4
CCCC(N)[CH]C(N)=O: CCCC(N)[CH-]C(N)=O, 162.2
CCCC(N)CC([NH])=O: CCCC(N)CC([NH-])=O, 294.0
CCCC([NH])CC1CC1: CCCC([NH-])CC1CC1, 91.5
CCCC([NH])CCC: CCCC([NH-])CCC, 94.1